Tautomers, computed (isolated molecules, 298.15 K, ±1.7 to 4 kJ/mol)

tautomer A	tautomer B	ΔH (A to B) (kJ/mol)	ΔG (A to B) (kJ/mol)
NC(=O)N(N)C1CCC1	N=C(O)N(N)C1CCC1	63	65
NC(=O)N(O)C1(OC(F)(F)F)CCCC(F)S1	N=C(O)N(O)C1(OC(F)(F)F)CCCC(F)S1	82	83
NC(=O)N(O)c1ccnc(C(=C(Cl)c2nnc(O)s2)C(F)F)c1	N=C(O)N(O)c1ccnc(C(C(Cl)=C2N=NC(=O)S2)C(F)F)c1	81	78
NC(=O)N(O)c1ccnc(C(=C(Cl)c2nnc(O)s2)C(F)F)c1	NC(=O)N(O)C1=CC(=C(C(Cl)=C2N=NC(=O)S2)C(F)F)NC=C1	14	15
NC(=O)N(O)c1ccnc(C(=C(Cl)c2nnc(O)s2)C(F)F)c1	NC(=O)N(O)c1ccnc(C(C(Cl)=C2N=NC(=O)S2)C(F)F)c1	15	12
NC(=O)N(O)c1ccnc(C(=C(Cl)c2nnc(O)s2)C(F)F)c1	N=C(O)N(O)c1ccnc(C(=C(Cl)c2n[nH]c(=O)s2)C(F)F)c1	25	23
NC(=O)N1CC1(N)C(OCc1ccccc1)c1ncon1	N=C(O)N1CC1(N)C(OCc1ccccc1)c1ncon1	71	69